**Calculated conformers (isolated molecules, atoms numbered as in the SMILES, hydrogens last, from a machine-learned potential, ±0.4 kJ/mol)**

CNCCO[C@H]1C[C@H](CCCn2cnc3c2OC3)Cc2cocc21

| conformer | shape | ΔE (kJ/mol) |
| --- | --- | --- |
| 1 | C1-N2-C3-C4 178°; N2-C3-C4-O5 173°; C3-C4-O5-C6 -75°; C4-O5-C6-C7 -46°; C7-C8-C9-C10 71° | 0.0 |
| 2 | C1-N2-C3-C4 74°; N2-C3-C4-O5 -82°; C3-C4-O5-C6 171°; C4-O5-C6-C7 167°; C7-C8-C9-C10 177° | 0.1 |
| 3 | C1-N2-C3-C4 -171°; N2-C3-C4-O5 58°; C3-C4-O5-C6 78°; C4-O5-C6-C7 107°; C7-C8-C9-C10 -59° | 2.9 |
| 4 | C1-N2-C3-C4 -176°; N2-C3-C4-O5 -179°; C3-C4-O5-C6 108°; C4-O5-C6-C7 -179°; C7-C8-C9-C10 72° | 3.2 |
| 5 | C1-N2-C3-C4 -171°; N2-C3-C4-O5 59°; C3-C4-O5-C6 84°; C4-O5-C6-C7 93°; C7-C8-C9-C10 -55° | 11.7 |

CNCCO[C@H]1C[C@@H](CCCn2cnc3c2OC3)Cc2cocc21

| conformer | shape | ΔE (kJ/mol) |
| --- | --- | --- |
| 1 | C1-N2-C3-C4 -177°; N2-C3-C4-O5 62°; C3-C4-O5-C6 -163°; C4-O5-C6-C7 163°; C7-C8-C9-C10 -68° | 0.0 |
| 2 | C1-N2-C3-C4 177°; N2-C3-C4-O5 178°; C3-C4-O5-C6 171°; C4-O5-C6-C7 73°; C7-C8-C9-C10 -176° | 2.0 |
| 3 | C1-N2-C3-C4 179°; N2-C3-C4-O5 177°; C3-C4-O5-C6 168°; C4-O5-C6-C7 71°; C7-C8-C9-C10 -68° | 2.1 |
| 4 | C1-N2-C3-C4 -62°; N2-C3-C4-O5 -56°; C3-C4-O5-C6 -167°; C4-O5-C6-C7 -59°; C7-C8-C9-C10 -175° | 4.3 |
| 5 | C1-N2-C3-C4 -60°; N2-C3-C4-O5 -171°; C3-C4-O5-C6 -112°; C4-O5-C6-C7 70°; C7-C8-C9-C10 -62° | 5.1 |

CNCCOc1c(C(C)(C)C)cc(OC)cc1C(F)(F)F

| conformer | shape | ΔE (kJ/mol) |
| --- | --- | --- |
| 1 | C1-N2-C3-C4 -178°; N2-C3-C4-O5 61°; C3-C4-O5-C6 164°; C4-O5-C6-C7 87°; C6-C7-C8-C9 144° | 0.0 |
| 2 | C1-N2-C3-C4 176°; N2-C3-C4-O5 177°; C3-C4-O5-C6 -175°; C4-O5-C6-C7 111°; C6-C7-C8-C9 59° | 2.8 |
| 3 | C1-N2-C3-C4 172°; N2-C3-C4-O5 -65°; C3-C4-O5-C6 178°; C4-O5-C6-C7 86°; C6-C7-C8-C9 -106° | 3.2 |
| 4 | C1-N2-C3-C4 -82°; N2-C3-C4-O5 179°; C3-C4-O5-C6 -176°; C4-O5-C6-C7 -111°; C6-C7-C8-C9 -61° | 5.0 |
| 5 | C1-N2-C3-C4 66°; N2-C3-C4-O5 178°; C3-C4-O5-C6 178°; C4-O5-C6-C7 111°; C6-C7-C8-C9 -61° | 5.8 |